Calculated reaction energies (gas phase, 298.15 K, ±3 kJ/mol)

{"reaction": "O=[N+]([O-])c1nnnn1C(F)(F)F + 3 hydrogen ([H][H]) ⇌ Nc1nnnn1C(F)(F)F + 2 water (O)", "heat_of_reaction_kj_per_mol": -555, "gibbs_energy_of_reaction_kj_per_mol": -542}
{"reaction": "CC(=O)NC1CCC(c2ccc(F)cc2)CC1 + methane (C) ⇌ ethane (CC) + O=CNC1CCC(c2ccc(F)cc2)CC1", "heat_of_reaction_kj_per_mol": 37, "gibbs_energy_of_reaction_kj_per_mol": 35}
{"reaction": "CC(=O)NC1CCC(c2ccc(F)cc2)CC1 + nitric acid (O[N+](=O)[O-]) ⇌ CC(=O)NC1CCC(c2ccc(F)c([N+](=O)[O-])c2)CC1 + water (O)", "heat_of_reaction_kj_per_mol": -99, "gibbs_energy_of_reaction_kj_per_mol": -93}
{"reaction": "C=CC1CCCC1C(F)(F)F + water (O) ⇌ CC(O)C1CCCC1C(F)(F)F", "heat_of_reaction_kj_per_mol": -55, "gibbs_energy_of_reaction_kj_per_mol": -7}
{"reaction": "C=CC1CCCC1C(F)(F)F + hydrogen bromide (Br) ⇌ CC(Br)C1CCCC1C(F)(F)F", "heat_of_reaction_kj_per_mol": -86, "gibbs_energy_of_reaction_kj_per_mol": -39}